## Bond lengths and angles (calculated, isolated molecules, atoms numbered as in the SMILES, hydrogens last)

### NN([C@H]1CC[C@]2(C(F)F)S[C@H](S(N)(=O)=O)C[C@H]12)C(F)(F)F

bond	length (Å)
N1-N2	1.419
N2-C3	1.464
C3-C4	1.530
C4-C5	1.533
C5-C6	1.552
C6-C7	1.517
C7-F8	1.359
C7-F9	1.363
C6-S10	1.824
S10-C11	1.808
C11-S12	1.791
S12-N13	1.642
S12=O14	1.428
S12=O15	1.429
C11-C16	1.539
C16-C17	1.523
N2-C18	1.409
C18-F19	1.334
C18-F20	1.358
C18-F21	1.322
C17-C3	1.528
C17-C6	1.536

angle	value (degrees)
N1-N2-C3	112.5
N1-N2-C18	112.5
C3-N2-C18	115.4
N2-C3-C4	117.3
N2-C3-C17	110.3
C4-C3-C17	102.9
C3-C4-C5	103.2
C4-C5-C6	105.1
C5-C6-C7	111.3
C5-C6-S10	111.7
C5-C6-C17	106.5
C7-C6-S10	108.4
C7-C6-C17	112.2
S10-C6-C17	106.6

### C=C(CO/C=C/CF)B(O)O

bond	length (Å)
C1=C2	1.338
C2-C3	1.506
C3-O4	1.435
O4-C5	1.355
C5=C6	1.335
C6-C7	1.485
C7-F8	1.395
C2-B9	1.572
B9-O10	1.361
B9-O11	1.362

angle	value (degrees)
C1-C2-C3	119.6
C1-C2-B9	120.7
C3-C2-B9	119.7
C2-C3-O4	113.1
C3-O4-C5	117.0
O4-C5-C6	128.3
C5-C6-C7	119.7
C6-C7-F8	110.5
C2-B9-O10	118.4
C2-B9-O11	122.5
O10-B9-O11	119.0

### OB(O)c1cc2oc(Cc3ccccc3)nc2nn1

bond	length (Å)
O1-B2	1.352
B2-O3	1.359
B2-C4	1.574
C4:C5	1.404
C5:C6	1.366
C6:O7	1.357
O7:C8	1.380
C8-C9	1.484
C9-C10	1.513
C10:C11	1.391
C11:C12	1.392
C12:C13	1.389
C13:C14	1.392
C14:C15	1.389
C8:N16	1.287
N16:C17	1.394
C17:N18	1.323
N18:N19	1.331
N19:C4	1.350
C17:C6	1.397
C15:C10	1.395

angle	value (degrees)
O1-B2-O3	121.7
O1-B2-C4	119.7
O3-B2-C4	118.6
B2-C4-C5	123.2
B2-C4-N19	112.8
C5-C4-N19	123.9
C4-C5-C6	113.0
C5-C6-O7	131.5
C5-C6-C17	120.5
O7-C6-C17	108.0
C6-O7-C8	103.5
O7-C8-C9	116.0
O7-C8-N16	116.1
C9-C8-N16	127.9